## Proton affinities (computed, gas phase, 298.15 K, ±3 kJ/mol)

### COC(Oc1c(NC(C)=O)cc(C)c(C)c1[N+](=O)[O-])OC(F)(F)F

{"ion_formed": "COC(Oc1c(NC(C)=[OH+])cc(C)c(C)c1[N+](=O)[O-])OC(F)(F)F", "atom": "O", "proton_affinity_kj_per_mol": 887}

### COC(Oc1ccccc1)c1ccnnc1C

{"ion_formed": "COC(Oc1ccccc1)c1ccn[nH+]c1C", "atom": "N", "proton_affinity_kj_per_mol": 957}
{"ion_formed": "COC(Oc1ccccc1)c1cc[nH+]nc1C", "atom": "N", "proton_affinity_kj_per_mol": 952}
{"ion_formed": "C[OH+]C(Oc1ccccc1)c1ccnnc1C", "atom": "O", "proton_affinity_kj_per_mol": 805}

### COC1(B(O)O)C(C#N)OCC1S(=O)(=O)Nc1ccccn1

{"ion_formed": "COC1(B(O)O)C(C#N)OCC1S(=O)(=O)Nc1cccc[nH+]1", "atom": "N", "proton_affinity_kj_per_mol": 926}
{"ion_formed": "COC1(B(O)O)C(C#N)OCC1S(=O)(=[OH+])Nc1ccccn1", "atom": "O", "proton_affinity_kj_per_mol": 835}
{"ion_formed": "C[OH+]C1(B(O)O)C(C#N)OCC1S(=O)(=O)Nc1ccccn1", "atom": "O", "proton_affinity_kj_per_mol": 832}
{"ion_formed": "COC1(B(O)O)C(C#[NH+])OCC1S(=O)(=O)Nc1ccccn1", "atom": "N", "proton_affinity_kj_per_mol": 819}
{"ion_formed": "COC1(B(O)O)C(C#N)[OH+]CC1S(=O)(=O)Nc1ccccn1", "atom": "O", "proton_affinity_kj_per_mol": 810}